Computed isomers (isolated molecules, 298.15 K)

C10H24N2OSi (±3 kJ/mol)

isomer	ΔH relative to the lowest isomer listed (kJ/mol)
CC(C)(C)CNC(=O)[C@H](N)[Si](C)(C)C	0
C[Si](C)(CO)[C@H]1CCC[C@H](N)CCN1	171
C[Si](C)(C)N(N)[C@H]1CCCCCOC1	187

C9H19N (±0.8 kJ/mol)

isomer	ΔH relative to the lowest isomer listed (kJ/mol)
C[C@H]1CCCC[C@@H]1N(C)C	0
C[C@H]1CCCC[C@H]1N(C)C	8

C7H14N2OS (±0.9 kJ/mol)

isomer	ΔH relative to the lowest isomer listed (kJ/mol)
NN[C@H]1SO[C@@H]2CCCC[C@@H]21	0
NN[C@H]1SO[C@H]2CCCC[C@H]12	0
NN[C@H]1SO[C@@H]2CCCC[C@H]21	6
NN[C@H]1SO[C@H]2CCCC[C@@H]12	8

C13H14O3 (±3 kJ/mol)

isomer	ΔH relative to the lowest isomer listed (kJ/mol)
CC(C)(C)c1cc2ccc(C(=O)O)cc2o1	0
COC(=O)c1ccc2cc(C(C)C)oc2c1	52
CC(=O)Oc1ccc2cc(C(C)C)oc2c1	60
CC(=O)Oc1cc2ccc(C(C)C)cc2o1	73
CC(=O)Oc1cc(C(C)=O)cc(C2CC2)c1	126

C14H24N4O4SSi (±1.4 kJ/mol)

isomer	ΔH relative to the lowest isomer listed (kJ/mol)
COC(=O)[C@]1(C)CN[C@](N)([Si@](C)(CS)COC(=O)c2cc[nH]n2)C1	0
COC(=O)[C@]1(C)CN[C@](N)([Si@@](C)(CS)COC(=O)c2cc[nH]n2)C1	2
COC(=O)[C@]1(C)CN[C@@](N)([Si@](C)(CS)COC(=O)c2cc[nH]n2)C1	2
COC(=O)[C@]1(C)CN[C@@](N)([Si@@](C)(CS)COC(=O)c2cc[nH]n2)C1	4

C4H8N2O2 (±0.8 kJ/mol)

isomer	ΔH relative to the lowest isomer listed (kJ/mol)
C/N=C(\CN)C(=O)O	0
C/N=C(/CN)C(=O)O	6